Computed geometry and vibrations (isolated molecules, Å, at the energy minimum)

C#CN1CC[C@@H](F)[C@@H]1[P@](C)CNc1ccc(Cl)c(C)c1N(C)C, C17H24ClFN3P

Harmonic vibrations (cm^-1): 7, 28, 30, 54, 62, 74, 84, 89, 106, 127, 151, 159, 160, 179, 191, 193, 200, 206, 217, 231, 249, 257, 280, 290, 309, 321, 340, 348, 366, 390, 409, 412, 423, 425, 507, 515, 554, 556, 564, 581, 607, 616, 662, 682, 693, 706, 724, 771, 780, 813, 819, 822, 847, 870, 877, 905, 934, 936, 949, 966, 989, 997, 999, 1039, 1058, 1072, 1078, 1116, 1127, 1145, 1159, 1159, 1178, 1185, 1190, 1199, 1235, 1243, 1247, 1254, 1265, 1269, 1310, 1318, 1330, 1334, 1336, 1351, 1357, 1378, 1390, 1415, 1431, 1447, 1462, 1470, 1472, 1477, 1480, 1488, 1489, 1493, 1500, 1510, 1518, 1528, 1529, 1538, 1629, 1633, 2183, 2974, 2998, 3003, 3035, 3038, 3042, 3047, 3059, 3062, 3066, 3073, 3096, 3115, 3116, 3120, 3122, 3124, 3138, 3144, 3163, 3192, 3212, 3468, 3521
Zero-point energy: 10.511 eV
Entropy at 298.15 K (vibrations below 60 cm^-1 counted as 60): 703.3 J/(mol K)
Rotational constants (GHz): 0.373, 0.133, 0.130

47
C17H24ClFN3P
C -2.0292 0.4419 3.4713
C -2.4772 0.1077 2.3997
N -2.9762 -0.2819 1.2159
C -4.1430 0.4468 0.6900
C -4.1576 0.0226 -0.7694
C -2.6817 -0.0091 -1.1140
F -2.2406 1.3026 -1.2999
C -2.0179 -0.5807 0.1291
P -1.7935 -2.4270 -0.0248
C -1.2330 -2.8186 1.6771
C -0.1817 -2.4469 -0.9356
N 0.8774 -1.6643 -0.3201
C 1.6437 -0.8137 -1.1054
C 2.0444 -1.1584 -2.3953
C 2.8214 -0.2826 -3.1375
C 3.2205 0.9223 -2.5836
Cl 4.2005 1.9797 -3.5578
C 2.8617 1.2979 -1.2843
C 3.3597 2.5886 -0.7001
C 2.0348 0.4296 -0.5595
N 1.5034 0.7209 0.7352
C 0.7738 1.9687 0.8975
C 2.3659 0.3897 1.8563
H -1.6545 0.7103 4.4265
H -5.0382 0.1594 1.2356
H -3.9975 1.5258 0.7818
H -4.7052 0.7042 -1.4144
H -4.5661 -0.9828 -0.8712
H -2.4444 -0.5571 -2.0247
H -1.0695 -0.0678 0.3025
H -0.9183 -3.8617 1.6973
H -0.4145 -2.1934 2.0318
H -2.0750 -2.7007 2.3564
H 0.1054 -3.4968 -1.0415
H -0.3926 -2.0796 -1.9462
H 0.5941 -1.1589 0.5090
H 1.7573 -2.1114 -2.8161
H 3.1305 -0.5359 -4.1409
H 3.3791 2.5471 0.3837
H 4.3661 2.7960 -1.0547
H 2.7306 3.4287 -0.9986
H 1.4121 2.8363 1.0932
H 0.1909 2.1631 -0.0016
H 0.0823 1.8619 1.7352
H 2.7755 -0.6095 1.7153
H 3.2019 1.0895 1.9840
H 1.7745 0.3976 2.7730

C#CN1CC[C@@H](F)[C@H]1[P@](C)CNc1ccc(Cl)c(C)c1N(C)C, C17H24ClFN3P

Harmonic vibrations (cm^-1): 15, 29, 52, 55, 58, 66, 77, 91, 110, 124, 148, 151, 171, 177, 182, 190, 210, 222, 227, 242, 248, 261, 282, 302, 310, 320, 340, 361, 370, 394, 410, 412, 436, 449, 506, 512, 558, 559, 580, 606, 610, 617, 660, 687, 688, 709, 728, 754, 777, 803, 814, 821, 853, 867, 873, 899, 918, 942, 946, 949, 963, 996, 1003, 1035, 1038, 1057, 1080, 1106, 1127, 1132, 1154, 1157, 1162, 1180, 1183, 1214, 1236, 1243, 1258, 1262, 1271, 1289, 1317, 1322, 1332, 1335, 1341, 1357, 1363, 1371, 1382, 1413, 1431, 1443, 1466, 1471, 1474, 1477, 1478, 1484, 1488, 1493, 1499, 1507, 1513, 1516, 1530, 1536, 1628, 1630, 2181, 2964, 2987, 2992, 3026, 3033, 3046, 3055, 3060, 3062, 3065, 3074, 3111, 3116, 3117, 3117, 3122, 3125, 3134, 3143, 3166, 3193, 3210, 3469, 3514
Zero-point energy: 10.511 eV
Entropy at 298.15 K (vibrations below 60 cm^-1 counted as 60): 702.5 J/(mol K)
Rotational constants (GHz): 0.415, 0.132, 0.118

47
C17H24ClFN3P
C -3.3363 1.7803 -0.7847
C -2.8484 0.9216 -0.0879
N -2.2676 -0.0149 0.6841
C -2.6461 -1.4187 0.4203
C -3.5659 -1.7625 1.5844
C -2.8742 -1.0774 2.7456
F -1.8307 -1.8970 3.1786
C -2.3219 0.2213 2.1544
P -0.7695 0.8355 2.9838
C -0.4618 2.2856 1.9011
C 0.5704 -0.2917 2.3908
N 0.6161 -0.5235 0.9616
C 1.8162 -0.5187 0.2808
C 3.0191 -0.8991 0.8774
C 4.1947 -0.8872 0.1413
C 4.1696 -0.5213 -1.1933
Cl 5.6728 -0.5213 -2.0722
C 2.9820 -0.1589 -1.8398
C 2.9888 0.1839 -3.3020
C 1.8064 -0.1326 -1.0809
N 0.5388 0.2955 -1.5808
C 0.4502 1.6297 -2.1437
C -0.2360 -0.7043 -2.2897
H -3.7593 2.5330 -1.4005
H -3.1133 -1.4938 -0.5571
H -1.7448 -2.0321 0.4413
H -3.6822 -2.8288 1.7623
H -4.5476 -1.3117 1.4324
H -3.5066 -0.8963 3.6112
H -3.0542 1.0125 2.3438
H -1.2469 3.0247 2.0562
H -0.4260 2.0290 0.8422
H 0.4889 2.7334 2.1899
H 0.4868 -1.2222 2.9534
H 1.4885 0.2055 2.7282
H -0.1121 -0.0749 0.4213
H 3.0393 -1.2098 1.9120
H 5.1312 -1.1708 0.5987
H 3.3357 1.2053 -3.4668
H 3.6656 -0.4765 -3.8389
H 1.9987 0.0867 -3.7337
H 1.0656 2.3070 -1.5539
H 0.7684 1.7003 -3.1902
H -0.5869 1.9638 -2.0819
H -1.2719 -0.3669 -2.3582
H -0.2101 -1.6407 -1.7334
H 0.1269 -0.9011 -3.3076

C#CN1CC[C@@H](Oc2ccccn2)S[C@H]1NCNO, C12H16N4O2S

Harmonic vibrations (cm^-1): 20, 34, 43, 52, 81, 97, 108, 138, 164, 168, 211, 235, 281, 290, 306, 345, 382, 389, 418, 421, 438, 472, 488, 530, 538, 552, 575, 599, 627, 637, 652, 677, 711, 725, 750, 780, 794, 849, 862, 876, 884, 915, 934, 980, 982, 989, 1008, 1008, 1046, 1061, 1079, 1087, 1110, 1122, 1126, 1159, 1162, 1189, 1213, 1254, 1269, 1283, 1303, 1311, 1331, 1337, 1341, 1357, 1370, 1388, 1404, 1423, 1433, 1467, 1468, 1472, 1476, 1497, 1507, 1509, 1624, 1647, 2183, 3017, 3033, 3039, 3057, 3107, 3110, 3114, 3125, 3183, 3196, 3215, 3221, 3462, 3468, 3578, 3622
Zero-point energy: 7.660 eV
Entropy at 298.15 K (vibrations below 60 cm^-1 counted as 60): 569.6 J/(mol K)
Rotational constants (GHz): 0.625, 0.237, 0.202

35
C12H16N4O2S
C -2.8628 1.3169 3.5412
C -1.8492 1.0491 2.9395
N -0.7218 0.7469 2.2736
C -0.2982 -0.6541 2.2926
C 1.2097 -0.7550 2.1533
C 1.7329 -0.1758 0.8545
O 1.2337 -0.9998 -0.1908
C 1.7957 -0.8557 -1.4166
C 1.1306 -1.4792 -2.4776
C 1.6885 -1.3642 -3.7342
C 2.8712 -0.6382 -3.8911
C 3.4369 -0.0633 -2.7697
N 2.9119 -0.1651 -1.5381
S 1.2865 1.5732 0.6557
C -0.4851 1.4882 1.0444
N -1.2049 0.9451 -0.0934
C -2.6290 1.2649 -0.1943
N -3.4913 0.1947 0.2580
O -3.0747 -1.0110 -0.3777
H -3.7205 1.5790 4.1074
H -0.7944 -1.2193 1.4995
H -0.6090 -1.0668 3.2489
H 1.5018 -1.8050 2.1964
H 1.6869 -0.2263 2.9776
H 2.8203 -0.1681 0.8321
H 0.2162 -2.0229 -2.2939
H 1.2103 -1.8285 -4.5846
H 3.3360 -0.5218 -4.8580
H 4.3512 0.5101 -2.8418
H -0.7731 2.5223 1.2604
H -0.7044 1.1498 -0.9445
H -2.8901 2.1495 0.3933
H -2.8570 1.4471 -1.2427
H -3.3498 0.0555 1.2550
H -2.1049 -0.9726 -0.3343

C#CN1CC[C@@H]([N+](=O)[O-])[C@@]1(C)Cc1ccccn1, C13H15N3O2

Harmonic vibrations (cm^-1): 41, 65, 71, 74, 83, 93, 125, 148, 185, 228, 236, 256, 285, 325, 343, 354, 382, 410, 418, 466, 492, 501, 524, 561, 611, 625, 632, 649, 678, 725, 766, 782, 803, 834, 856, 872, 920, 943, 955, 987, 1003, 1011, 1015, 1018, 1053, 1069, 1075, 1113, 1139, 1153, 1168, 1183, 1219, 1222, 1240, 1260, 1275, 1284, 1301, 1321, 1325, 1347, 1369, 1382, 1387, 1409, 1415, 1470, 1479, 1502, 1503, 1507, 1515, 1538, 1609, 1619, 1639, 2179, 3037, 3043, 3055, 3072, 3080, 3105, 3121, 3128, 3147, 3157, 3175, 3181, 3195, 3211, 3469
Zero-point energy: 7.241 eV
Entropy at 298.15 K (vibrations below 60 cm^-1 counted as 60): 540.3 J/(mol K)
Rotational constants (GHz): 0.531, 0.493, 0.328

33
C13H15N3O2
C -0.2716 0.1393 3.6912
C 0.0950 0.5031 2.5964
N 0.4836 0.8779 1.3792
C 1.8121 0.5372 0.8670
C 1.6838 0.7187 -0.6442
C 0.4790 1.6351 -0.7803
N -0.1107 1.6264 -2.1586
O -1.2404 2.0739 -2.2818
O 0.5999 1.2448 -3.0708
C -0.5014 1.2707 0.3559
C -1.2955 2.4761 0.8387
C -1.4869 0.1226 0.0544
C -0.8521 -1.1494 -0.4240
C -0.3408 -2.0869 0.4752
C 0.2895 -3.2182 -0.0222
C 0.3845 -3.3803 -1.3988
C -0.1677 -2.4021 -2.2161
N -0.7743 -1.3076 -1.7512
H -0.5666 -0.0971 4.6821
H 2.0799 -0.4864 1.1301
H 2.5569 1.2095 1.2961
H 2.5747 1.1504 -1.0898
H 1.4828 -0.2276 -1.1387
H 0.7714 2.6772 -0.6422
H -1.8441 2.2162 1.7435
H -0.6244 3.3021 1.0720
H -2.0004 2.7905 0.0727
H -2.0189 -0.0623 0.9897
H -2.2047 0.4616 -0.6896
H -0.4359 -1.9185 1.5399
H 0.6974 -3.9596 0.6505
H 0.8671 -4.2437 -1.8326
H -0.1210 -2.4935 -3.2937